Calculated proton affinities of CCc1c[nH]c2cc(OC(C)=O)ccc12 (isolated molecules, 298.15 K, from a machine-learned potential, ±3 kJ/mol):

ion formed: atom | proton affinity (kJ/mol)
- CCc1c[nH]c2cc(OC(C)=[OH+])ccc12: O | 867.9
- CCc1c[nH]c2cc([OH+]C(C)=O)ccc12: O | 787.4